Computed conformers (gas phase, atoms numbered as in the SMILES, hydrogens last, machine-learned potential, ±0.1 kcal/mol)

**O=C(O)/C=C\c1cccc(O)c1**

{"conformer": "1", "shape": "O1-C2-O3-H13 0°; O1-C2-C4-C5 -4°; C4-C5-C6-C7 -178°; C9-C10-O11-H19 180°", "energy_above_the_lowest_kcal_per_mol": 0.00}
{"conformer": "2", "shape": "O1-C2-O3-H13 0°; O1-C2-C4-C5 5°; C4-C5-C6-C7 30°; C9-C10-O11-H19 -1°", "energy_above_the_lowest_kcal_per_mol": 1.55}
{"conformer": "3", "shape": "O1-C2-O3-H13 0°; O1-C2-C4-C5 -9°; C4-C5-C6-C7 23°; C9-C10-O11-H19 -179°", "energy_above_the_lowest_kcal_per_mol": 1.63}
{"conformer": "4", "shape": "O1-C2-O3-H13 0°; O1-C2-C4-C5 -161°; C4-C5-C6-C7 -140°; C9-C10-O11-H19 -180°", "energy_above_the_lowest_kcal_per_mol": 2.30}
{"conformer": "5", "shape": "O1-C2-O3-H13 1°; O1-C2-C4-C5 -159°; C4-C5-C6-C7 44°; C9-C10-O11-H19 -1°", "energy_above_the_lowest_kcal_per_mol": 2.46}

**O=C(O)C/C=C/c1cccc(-c2cccs2)c1**

{"conformer": "1", "shape": "O1-C2-O3-H18 0°; O1-C2-C4-C5 13°; C2-C4-C5-C6 131°; C5-C6-C7-C8 17°; C10-C11-C12-C13 -26°", "energy_above_the_lowest_kcal_per_mol": 0.00}
{"conformer": "2", "shape": "O1-C2-O3-H18 -1°; O1-C2-C4-C5 -17°; C2-C4-C5-C6 -131°; C5-C6-C7-C8 164°; C10-C11-C12-C13 28°", "energy_above_the_lowest_kcal_per_mol": 0.04}
{"conformer": "3", "shape": "O1-C2-O3-H18 0°; O1-C2-C4-C5 -10°; C2-C4-C5-C6 -130°; C5-C6-C7-C8 -167°; C10-C11-C12-C13 152°", "energy_above_the_lowest_kcal_per_mol": 0.06}
{"conformer": "4", "shape": "O1-C2-O3-H18 0°; O1-C2-C4-C5 -17°; C2-C4-C5-C6 -130°; C5-C6-C7-C8 7°; C10-C11-C12-C13 -151°", "energy_above_the_lowest_kcal_per_mol": 0.07}
{"conformer": "5", "shape": "O1-C2-O3-H18 -1°; O1-C2-C4-C5 121°; C2-C4-C5-C6 -115°; C5-C6-C7-C8 17°; C10-C11-C12-C13 -25°", "energy_above_the_lowest_kcal_per_mol": 0.44}

**O=C(O)C/C=C\c1cccc(-c2cccs2)c1**

{"conformer": "1", "shape": "O1-C2-O3-H18 -1°; O1-C2-C4-C5 111°; C2-C4-C5-C6 -105°; C5-C6-C7-C8 -140°; C10-C11-C12-C13 162°", "energy_above_the_lowest_kcal_per_mol": 0.00}
{"conformer": "2", "shape": "O1-C2-O3-H18 2°; O1-C2-C4-C5 35°; C2-C4-C5-C6 -104°; C5-C6-C7-C8 -135°; C10-C11-C12-C13 -161°", "energy_above_the_lowest_kcal_per_mol": 1.18}
{"conformer": "3", "shape": "O1-C2-O3-H18 1°; O1-C2-C4-C5 15°; C2-C4-C5-C6 -103°; C5-C6-C7-C8 -136°; C10-C11-C12-C13 -25°", "energy_above_the_lowest_kcal_per_mol": 1.50}
{"conformer": "4", "shape": "O1-C2-O3-H18 1°; O1-C2-C4-C5 19°; C2-C4-C5-C6 -106°; C5-C6-C7-C8 49°; C10-C11-C12-C13 -152°", "energy_above_the_lowest_kcal_per_mol": 1.99}

**O=C(O)C/C=C/c1cccc(C(=O)O)c1**

{"conformer": "1", "shape": "O1-C2-O3-H16 0°; O1-C2-C4-C5 13°; C2-C4-C5-C6 130°; C5-C6-C7-C8 14°; C10-C11-C12-O13 179°", "energy_above_the_lowest_kcal_per_mol": 0.00}
{"conformer": "2", "shape": "O1-C2-O3-H16 0°; O1-C2-C4-C5 -12°; C2-C4-C5-C6 -131°; C5-C6-C7-C8 -14°; C10-C11-C12-O13 0°", "energy_above_the_lowest_kcal_per_mol": 0.11}
{"conformer": "3", "shape": "O1-C2-O3-H16 -1°; O1-C2-C4-C5 -14°; C2-C4-C5-C6 -128°; C5-C6-C7-C8 173°; C10-C11-C12-O13 -180°", "energy_above_the_lowest_kcal_per_mol": 0.32}